## Electron affinities of radicals, calculated (isolated molecules, 298.15 K, ±2 kJ/mol)

| radical | anion | electron affinity (kJ/mol) |
| --- | --- | --- |
| [CH2]C(=O)OC1CCC=C1COC | [CH2-]C(=O)OC1CCC=C1COC | 181.1 |